**Calculated bonds broken and formed (isolated molecules, 298.15 K, bond dissociation enthalpies in kJ/mol, ±2 kJ/mol)**

C=CC(CF)OC(C)=N + CCl -> CC(=N)OC(C)CF + C=CCl; broken C-C in C=CC(CF)OC(C)=N 409.0, C-Cl in CCl 349.7; formed C-C in CC(=N)OC(C)CF 372.4, C-Cl in C=CCl 396.0; ΔH 758.7 - 768.4 = -9.7 kJ/mol